Calculated enthalpies of homolysis (gas phase, 298.15 K, from a machine-learned potential, ±0.02 eV)

CCc1csc(N)n1

bond	radicals formed	enthalpy of homolysis (eV)
C-C	methyl radical, [CH3] + [CH2]c1csc(N)n1	3.347
C-H	C[CH]c1csc(N)n1 + hydrogen atom, [H]	3.759
N-H	CCc1csc([NH])n1 + hydrogen atom, [H]	3.768
C-H	[CH2]Cc1csc(N)n1 + hydrogen atom, [H]	4.422
C-N	CCc1cs[c]n1 + amino radical, [NH2]	4.565
C-C	ethyl radical, [CH2]C + Nc1n[c]cs1	4.586
C-H	CCc1[c]sc(N)n1 + hydrogen atom, [H]	5.143

CCc1csc(O)n1

bond	radicals formed	enthalpy of homolysis (eV)
C-C	methyl radical, [CH3] + [CH2]c1csc(O)n1	3.355
O-H	CCc1csc([O])n1 + hydrogen atom, [H]	3.413
C-H	C[CH]c1csc(O)n1 + hydrogen atom, [H]	3.765
C-H	[CH2]Cc1csc(O)n1 + hydrogen atom, [H]	4.445
C-C	ethyl radical, [CH2]C + Oc1n[c]cs1	4.611
C-O	CCc1cs[c]n1 + hydroxyl radical, [OH]	4.896
C-H	CCc1[c]sc(O)n1 + hydrogen atom, [H]	5.146

CCc1csc(OC(C)=O)n1

bond	radicals formed	enthalpy of homolysis (eV)
C-O	CCc1csc([O])n1 + acetyl radical, C[C]=O	2.737
C-C	methyl radical, [CH3] + [CH2]c1csc(OC(C)=O)n1	3.338
C-H	C[CH]c1csc(OC(C)=O)n1 + hydrogen atom, [H]	3.740
C-C	CCc1csc(O[C]=O)n1 + methyl radical, [CH3]	4.076
C-O	CCc1cs[c]n1 + CC([O])=O	4.218
C-H	[CH2]C(=O)Oc1nc(CC)cs1 + hydrogen atom, [H]	4.280
C-H	[CH2]Cc1csc(OC(C)=O)n1 + hydrogen atom, [H]	4.428
C-C	ethyl radical, [CH2]C + CC(=O)Oc1n[c]cs1	4.620
C-H	CCc1[c]sc(OC(C)=O)n1 + hydrogen atom, [H]	5.128

CCc1csc(S)n1

bond	radicals formed	enthalpy of homolysis (eV)
C-C	methyl radical, [CH3] + [CH2]c1csc(S)n1	3.387
S-H	CCc1csc([S])n1 + hydrogen atom, [H]	3.415
C-S	CCc1cs[c]n1 + sulfanyl radical, [SH]	3.751
C-H	C[CH]c1csc(S)n1 + hydrogen atom, [H]	3.793
C-H	[CH2]Cc1csc(S)n1 + hydrogen atom, [H]	4.426
C-C	ethyl radical, [CH2]C + Sc1n[c]cs1	4.606
C-H	CCc1[c]sc(S)n1 + hydrogen atom, [H]	5.141

CCc1csc([N+](=O)[O-])n1

bond	radicals formed	enthalpy of homolysis (eV)
C-N	CCc1cs[c]n1 + O=[N+][O-]	2.848
C-C	methyl radical, [CH3] + [CH2]c1csc([N+](=O)[O-])n1	3.458
C-H	C[CH]c1csc([N+](=O)[O-])n1 + hydrogen atom, [H]	3.836
C-H	[CH2]Cc1csc([N+](=O)[O-])n1 + hydrogen atom, [H]	4.433
C-C	ethyl radical, [CH2]C + O=[N+]([O-])c1n[c]cs1	4.664
C-H	CCc1[c]sc([N+](=O)[O-])n1 + hydrogen atom, [H]	5.126

CCc1nc(-c2ccccc2)cs1

bond	radicals formed	enthalpy of homolysis (eV)
C-C	methyl radical, [CH3] + [CH2]c1nc(-c2ccccc2)cs1	3.334
C-H	C[CH]c1nc(-c2ccccc2)cs1 + hydrogen atom, [H]	3.705
C-H	[CH2]Cc1nc(-c2ccccc2)cs1 + hydrogen atom, [H]	4.429
C-C	ethyl radical, [CH2]C + [c]1nc(-c2ccccc2)cs1	4.490
C-H	CCc1nc(-c2[c]cccc2)cs1 + hydrogen atom, [H]	4.853
C-H	CCc1nc(-c2c[c]ccc2)cs1 + hydrogen atom, [H]	4.878
C-H	CCc1nc(-c2cc[c]cc2)cs1 + hydrogen atom, [H]	4.896
C-H	CCc1nc(-c2ccccc2)[c]s1 + hydrogen atom, [H]	5.113
C-C	CCc1n[c]cs1 + phenyl radical, [c]1ccccc1	5.254

CCc1nc(Br)cs1

bond	radicals formed	enthalpy of homolysis (eV)
C-C	methyl radical, [CH3] + [CH2]c1nc(Br)cs1	3.329
C-Br	CCc1n[c]cs1 + bromine atom, [Br]	3.558
C-H	C[CH]c1nc(Br)cs1 + hydrogen atom, [H]	3.689
C-H	[CH2]Cc1nc(Br)cs1 + hydrogen atom, [H]	4.446
C-C	ethyl radical, [CH2]C + Brc1cs[c]n1	4.545
C-H	CCc1nc(Br)[c]s1 + hydrogen atom, [H]	5.197

CCc1nc(C#N)cs1

bond	radicals formed	enthalpy of homolysis (eV)
C-C	methyl radical, [CH3] + [CH2]c1nc(C#N)cs1	3.391
C-H	C[CH]c1nc(C#N)cs1 + hydrogen atom, [H]	3.738
C-H	[CH2]Cc1nc(C#N)cs1 + hydrogen atom, [H]	4.413
C-C	ethyl radical, [CH2]C + N#Cc1cs[c]n1	4.569
C-H	CCc1nc(C#N)[c]s1 + hydrogen atom, [H]	5.194
C-C	CCc1n[c]cs1 + [C]#N	5.779